Computed bond dissociation enthalpy by substituent (isolated molecules, 298.15 K, ±0.03 eV)

substituent: molecule | product | bond dissociation enthalpy (eV)
vinyl: C=CCC(C)SC | [CH2]C=C + C[CH]SC | 2.928
phenyl: CSC(C)Cc1ccccc1 | C[CH]SC + [CH2]c1ccccc1 | 3.065
ethynyl: C#CCC(C)SC | C#C[CH2] + C[CH]SC | 3.103
methylthio: CSCC(C)SC | [CH2]SC + C[CH]SC | 3.246
amino: CSC(C)CN | C[CH]SC + [CH2]N | 3.281
cyano: CSC(C)CC#N | C[CH]SC + [CH2]C#N | 3.292
mercapto: CSC(C)CS | C[CH]SC + [CH2]S | 3.321
acetamido: CSC(C)CNC(C)=O | C[CH]SC + [CH2]NC(C)=O | 3.360
methoxycarbonyl: COC(=O)CC(C)SC | [CH2]C(=O)OC + C[CH]SC | 3.410
methoxy: COCC(C)SC | [CH2]OC + C[CH]SC | 3.446
carbamoyl: CSC(C)CC(N)=O | C[CH]SC + [CH2]C(N)=O | 3.449
methyl: CCC(C)SC | [CH2]C + C[CH]SC | 3.523
chloro: CSC(C)CCl | C[CH]SC + [CH2]Cl | 3.548
acetoxy: CSC(C)COC(C)=O | C[CH]SC + [CH2]OC(C)=O | 3.592
nitro: CSC(C)C[N+](=O)[O-] | C[CH]SC + [CH2][N+](=O)[O-] | 3.605
hydroxymethyl: CSC(C)CCO | C[CH]SC + [CH2]CO | 3.621
benzyl: CSC(C)CCc1ccccc1 | C[CH]SC + [CH2]Cc1ccccc1 | 3.622
trifluoromethyl: CSC(C)CC(F)(F)F | C[CH]SC + [CH2]C(F)(F)F | 3.648
fluoro: CSC(C)CF | C[CH]SC + [CH2]F | 3.674
methylsulfonyl: CSC(C)CS(C)(=O)=O | C[CH]SC + [CH2]S(C)(=O)=O | 3.674

carboxy: COC(=O)c1cccc(C(=O)NCC(=O)O)c1 | COC(=O)c1c[c]cc(C(=O)NCC(=O)O)c1 + [H] | 4.893
aminomethyl: COC(=O)c1cccc(C(=O)NCCN)c1 | COC(=O)c1c[c]cc(C(=O)NCCN)c1 + [H] | 4.898
cyclopropyl: COC(=O)c1cccc(C(=O)NCC2CC2)c1 | COC(=O)c1c[c]cc(C(=O)NCC2CC2)c1 + [H] | 4.902
ethyl: CCCNC(=O)c1cccc(C(=O)OC)c1 | CCCNC(=O)c1c[c]cc(C(=O)OC)c1 + [H] | 4.902
H: CNC(=O)c1cccc(C(=O)OC)c1 | CNC(=O)c1c[c]cc(C(=O)OC)c1 + [H] | 4.903
acetamido: COC(=O)c1cccc(C(=O)NCNC(C)=O)c1 | COC(=O)c1c[c]cc(C(=O)NCNC(C)=O)c1 + [H] | 4.903
vinyl: C=CCNC(=O)c1cccc(C(=O)OC)c1 | C=CCNC(=O)c1c[c]cc(C(=O)OC)c1 + [H] | 4.904
methoxy: COCNC(=O)c1cccc(C(=O)OC)c1 | COCNC(=O)c1c[c]cc(C(=O)OC)c1 + [H] | 4.905
formyl: COC(=O)c1cccc(C(=O)NCC=O)c1 | COC(=O)c1c[c]cc(C(=O)NCC=O)c1 + [H] | 4.905
ethynyl: C#CCNC(=O)c1cccc(C(=O)OC)c1 | C#CCNC(=O)c1c[c]cc(C(=O)OC)c1 + [H] | 4.906
dimethylamino: COC(=O)c1cccc(C(=O)NCN(C)C)c1 | COC(=O)c1c[c]cc(C(=O)NCN(C)C)c1 + [H] | 4.906
hydroxy: COC(=O)c1cccc(C(=O)NCO)c1 | COC(=O)c1c[c]cc(C(=O)NCO)c1 + [H] | 4.908
acetoxy: COC(=O)c1cccc(C(=O)NCOC(C)=O)c1 | COC(=O)c1c[c]cc(C(=O)NCOC(C)=O)c1 + [H] | 4.909
fluoro: COC(=O)c1cccc(C(=O)NCF)c1 | COC(=O)c1c[c]cc(C(=O)NCF)c1 + [H] | 4.911
carbamoyl: COC(=O)c1cccc(C(=O)NCC(N)=O)c1 | COC(=O)c1c[c]cc(C(=O)NCC(N)=O)c1 + [H] | 4.912
chloro: COC(=O)c1cccc(C(=O)NCCl)c1 | COC(=O)c1c[c]cc(C(=O)NCCl)c1 + [H] | 4.912
trifluoromethyl: COC(=O)c1cccc(C(=O)NCC(F)(F)F)c1 | COC(=O)c1c[c]cc(C(=O)NCC(F)(F)F)c1 + [H] | 4.912
bromo: COC(=O)c1cccc(C(=O)NCBr)c1 | COC(=O)c1c[c]cc(C(=O)NCBr)c1 + [H] | 4.913
cyano: COC(=O)c1cccc(C(=O)NCC#N)c1 | COC(=O)c1c[c]cc(C(=O)NCC#N)c1 + [H] | 4.915
methylsulfonyl: COC(=O)c1cccc(C(=O)NCS(C)(=O)=O)c1 | COC(=O)c1c[c]cc(C(=O)NCS(C)(=O)=O)c1 + [H] | 4.917

fluoromethyl: CC(=O)OC(CF)CS(C)(=O)=O | CC(=O)OC([CH]S(C)(=O)=O)CF + [H] | 4.381
H: CC(=O)OCCS(C)(=O)=O | CC(=O)OC[CH]S(C)(=O)=O + [H] | 4.387
cyanomethyl: CC(=O)OC(CC#N)CS(C)(=O)=O | CC(=O)OC([CH]S(C)(=O)=O)CC#N + [H] | 4.392
phenyl: CC(=O)OC(CS(C)(=O)=O)c1ccccc1 | CC(=O)OC([CH]S(C)(=O)=O)c1ccccc1 + [H] | 4.416
acetoxy: CC(=O)OC(CS(C)(=O)=O)OC(C)=O | CC(=O)OC([CH]S(C)(=O)=O)OC(C)=O + [H] | 4.455
ethynyl: C#CC(CS(C)(=O)=O)OC(C)=O | C#CC([CH]S(C)(=O)=O)OC(C)=O + [H] | 4.466
methoxy: COC(CS(C)(=O)=O)OC(C)=O | COC([CH]S(C)(=O)=O)OC(C)=O + [H] | 4.478